## Geometry and vibrations, calculated (isolated molecules, Å, at the energy minimum)

### CCc1ncnnc1N(C)CO, C7H12N4O

24
CCc1ncnnc1N(C)CO
H 2.2236 2.8999 1.5218
H 2.0217 0.8937 -2.6148
H 0.6956 1.1310 -3.7558
N 1.1951 1.9531 -0.0106
C 0.1749 -0.0518 0.7045
H -2.5992 -0.8132 0.8937
H -2.0386 -0.1674 -0.6553
C 1.0292 1.3241 -2.7381
H -0.0729 -0.3565 -1.9267
C 0.4682 0.8992 -0.3170
C 1.6369 2.0328 1.2563
C -0.4264 -2.2567 1.4302
C -1.9580 -1.0029 0.0310
N -0.5690 -1.1992 0.4452
N 1.4578 1.1401 2.2073
H -0.9016 -3.1445 1.0197
C 0.0490 0.7119 -1.7474
H 0.6393 -2.4376 1.5646
N 0.6935 0.0794 1.9199
H -0.9369 1.1642 -1.8845
H 1.1125 2.3971 -2.5929
H -0.5332 -1.2979 3.0666
H -2.3042 -1.9010 -0.4768
O -1.0572 -1.9978 2.6588

Harmonic vibrations (cm^-1): 57, 82, 102, 128, 152, 174, 210, 226, 267, 283, 337, 372, 460, 476, 548, 582, 607, 627, 673, 721, 776, 841, 881, 954, 966, 1006, 1015, 1062, 1077, 1085, 1104, 1148, 1162, 1178, 1219, 1251, 1282, 1304, 1315, 1380, 1406, 1419, 1427, 1441, 1449, 1474, 1484, 1500, 1502, 1509, 1513, 1533, 1563, 1590, 3033, 3037, 3054, 3067, 3089, 3110, 3128, 3128, 3150, 3170, 3212, 3757
Zero-point energy: 5.445 eV
Entropy at 298.15 K (vibrations below 60 cm^-1 counted as 60): 446.7 J/(mol K)
Rotational constants (GHz): 1.392, 0.779, 0.538

### C[C@H]1COC[C@@H]2SCC[C@H]2C1, C9H16OS

27
C[C@H]1COC[C@@H]2SCC[C@H]2C1
H 2.7768 -0.4043 1.1331
H 0.3757 0.9356 -3.2245
H -0.5346 1.3407 -0.9465
C 1.7547 -0.7901 1.0476
H 1.5970 -1.5135 1.8457
S 0.6216 0.8503 2.9605
O 1.6022 -1.5170 -0.1562
C 0.7574 0.3543 1.2025
H -0.4183 -1.5978 -1.7069
H -1.4322 -0.3550 3.3858
C -0.8077 0.2914 -0.7814
H 1.9940 -1.2776 -2.1213
C 1.4645 -0.7405 -1.3327
C -1.6314 0.7933 1.5605
H -2.6566 0.4483 1.4167
H -1.8637 0.2042 -1.0517
H -1.5840 1.8479 1.2777
C -0.6494 -0.0038 0.7082
H 1.1079 1.2325 0.6583
C -1.1837 0.6339 3.0028
C 0.0016 -0.5880 -1.7332
H 1.9477 0.2372 -1.2215
H 0.4032 -0.7083 -3.8651
H -1.1330 0.0596 -3.4630
H -1.6029 1.3854 3.6676
H -0.8132 -1.0709 0.8918
C -0.0935 -0.0479 -3.1547

Harmonic vibrations (cm^-1): 71, 108, 136, 219, 221, 243, 251, 322, 332, 336, 405, 435, 461, 489, 549, 582, 705, 767, 854, 861, 881, 895, 936, 948, 980, 983, 999, 1036, 1062, 1084, 1106, 1115, 1141, 1159, 1168, 1199, 1214, 1238, 1271, 1281, 1290, 1298, 1326, 1327, 1340, 1357, 1379, 1394, 1397, 1402, 1412, 1422, 1483, 1490, 1499, 1505, 1506, 1510, 1513, 2997, 3000, 3001, 3022, 3027, 3031, 3035, 3051, 3057, 3061, 3073, 3089, 3101, 3104, 3114, 3126
Zero-point energy: 6.557 eV
Entropy at 298.15 K (vibrations below 60 cm^-1 counted as 60): 420.2 J/(mol K)
Rotational constants (GHz): 1.774, 0.670, 0.530

### CN(C)[C@](N)(O)Cc1ccc(F)cc1, C10H15FN2O

29
CN(C)[C@](N)(O)Cc1ccc(F)cc1
H 4.0237 1.6544 -0.2729
C 2.6228 -0.0335 -1.7054
O 1.2934 -0.9120 0.8312
N 2.1536 0.8118 -0.6149
F -5.0680 -1.0550 1.5220
H 2.8683 -1.0493 -1.3714
H -4.4694 1.0688 0.1832
H 0.5060 2.1673 0.5727
H -3.0999 -2.7198 1.5849
H 3.5237 0.4167 -2.1173
N 0.5819 1.2740 1.0415
C -1.6686 -1.5829 0.4305
C -1.4207 -0.4026 -0.2743
C -3.6755 0.3398 0.2466
H 2.9433 1.6849 1.1244
C -2.4383 0.5475 -0.3564
C 3.2744 1.0909 0.2793
H 0.2473 -1.0525 -1.4270
H -0.3274 1.0318 1.4139
H 1.8887 -0.0892 -2.5039
C -0.0850 -0.1501 -0.9158
H -0.1746 0.6458 -1.6555
C -2.8965 -1.8099 1.0399
H -2.2665 1.4641 -0.9058
C 1.0029 0.2668 0.0906
H 3.7470 0.1724 0.6521
H 1.6769 -0.6167 1.6622
H -0.8861 -2.3236 0.5095
C -3.8774 -0.8399 0.9359

Harmonic vibrations (cm^-1): 40, 58, 73, 102, 178, 205, 235, 242, 274, 285, 298, 355, 374, 386, 406, 424, 431, 455, 502, 515, 534, 565, 626, 646, 722, 772, 794, 832, 852, 862, 888, 907, 941, 959, 980, 1020, 1036, 1070, 1077, 1108, 1122, 1141, 1178, 1192, 1220, 1232, 1252, 1264, 1287, 1315, 1322, 1343, 1369, 1389, 1438, 1449, 1470, 1486, 1502, 1513, 1518, 1533, 1553, 1639, 1642, 1659, 2974, 2988, 3059, 3094, 3098, 3116, 3140, 3159, 3176, 3202, 3215, 3216, 3504, 3597, 3810
Zero-point energy: 6.658 eV
Entropy at 298.15 K (vibrations below 60 cm^-1 counted as 60): 482.1 J/(mol K)
Rotational constants (GHz): 1.964, 0.314, 0.310